Geometry and vibrations, calculated (gas phase, Å, at the energy minimum)

**CC(=O)C/C(C)=N/O, C5H9NO2**

17
CC(=O)C/C(C)=N/O
H 2.02 -2.22 -0.49
H 0.29 -2.14 -0.25
H -1.53 2.35 0.37
H -2.19 -0.31 2.75
H 1.63 -0.09 1.01
C -0.34 0.61 0.62
C -1.25 1.47 -0.20
C 1.09 -1.87 -0.94
C 1.15 -0.37 -1.08
H -0.75 1.77 -1.12
H 0.95 -2.33 -1.91
O 1.22 0.18 -2.16
H 1.55 1.40 0.02
H -2.16 0.93 -0.44
O -2.06 0.20 1.95
C 1.10 0.43 0.21
N -0.70 -0.03 1.67

Vibrational wavenumbers, cm⁻¹: 39, 65, 82, 132, 141, 292, 302, 340, 400, 412, 501, 515, 570, 669, 808, 829, 906, 974, 1000, 1025, 1068, 1073, 1167, 1245, 1297, 1306, 1391, 1398, 1412, 1469, 1478, 1484, 1488, 1495, 1707, 1774, 3044, 3052, 3066, 3114, 3122, 3133, 3154, 3167, 3846
Zero-point energy: 364.6 kJ/mol
Entropy at 298.15 K (vibrations below 60 cm^-1 counted as 60): 403.0 J/(mol K)
Rotational constants (GHz): 3.710, 1.240, 1.072

**c1ccc(-c2cnc(C3CC3)nc2)cc1, C13H12N2**

27
c1ccc(-c2cnc(C3CC3)nc2)cc1
N 0.69 -0.42 -1.97
H -2.52 1.55 -3.11
C 0.94 -0.03 1.75
H -1.63 0.50 0.90
C 1.06 0.98 3.95
H 3.10 -1.72 3.76
C -2.57 -0.57 -3.71
H 2.16 -1.77 1.48
C 1.17 -0.38 -0.73
C -2.21 0.87 -3.88
H 0.76 1.76 4.64
H 2.39 0.04 5.35
C -1.14 -0.13 -3.49
C -0.94 0.25 0.10
H -3.12 -0.83 -2.82
H -0.41 -0.41 -4.24
C 2.39 -0.96 3.45
H 2.22 -0.62 -0.61
C -0.61 -0.10 -2.12
C 1.99 0.02 4.35
H -0.15 1.73 2.35
N -1.44 0.23 -1.13
C 0.39 -0.05 0.38
C 0.55 0.96 2.66
H -2.77 -1.16 -4.59
C 1.86 -0.99 2.16
H -2.15 1.27 -4.88

Vibrational wavenumbers, cm⁻¹: 41, 61, 85, 88, 150, 186, 264, 282, 338, 408, 414, 424, 464, 523, 575, 604, 626, 658, 709, 710, 772, 792, 810, 824, 842, 860, 918, 932, 938, 972, 990, 995, 1008, 1012, 1022, 1052, 1056, 1076, 1088, 1089, 1102, 1137, 1174, 1202, 1203, 1213, 1221, 1254, 1305, 1317, 1331, 1356, 1405, 1417, 1461, 1482, 1494, 1507, 1540, 1584, 1629, 1639, 1655, 3151, 3153, 3161, 3164, 3179, 3181, 3191, 3199, 3210, 3211, 3243, 3255
Zero-point energy: 577.7 kJ/mol
Entropy at 298.15 K (vibrations below 60 cm^-1 counted as 60): 455.3 J/(mol K)
Rotational constants (GHz): 2.399, 0.268, 0.250